# Computed conformers (gas phase, atoms numbered as in the SMILES, hydrogens last, ±0.4 kJ/mol)

## NC1(C(F)(F)F)CCC1

conformer	shape	energy above the lowest (kJ/mol)
1	H10-N1-C2-C3 59°; N1-C2-C3-F4 60°	0.0
2	H10-N1-C2-C3 -168°; N1-C2-C3-F4 -59°	10.8

## C=C(C)CC(=O)/C=C\N(C)C

conformer	shape	energy above the lowest (kJ/mol)
1	C1-C2-C4-C5 -106°; C2-C4-C5-O6 -85°; C4-C5-C7-C8 -166°; C7-C8-N9-C10 -168°	0.0
2	C1-C2-C4-C5 119°; C2-C4-C5-O6 125°; C4-C5-C7-C8 175°; C7-C8-N9-C10 -16°	0.1
3	C1-C2-C4-C5 113°; C2-C4-C5-O6 -9°; C4-C5-C7-C8 169°; C7-C8-N9-C10 167°	2.1

## C=CC(=C)/C=C/CF

conformer	shape	energy above the lowest (kJ/mol)
1	C1-C2-C3-C4 174°; C2-C3-C5-C6 140°; C5-C6-C7-F8 124°	0.0
2	C1-C2-C3-C4 44°; C2-C3-C5-C6 8°; C5-C6-C7-F8 122°	0.2
3	C1-C2-C3-C4 -158°; C2-C3-C5-C6 26°; C5-C6-C7-F8 122°	2.6
4	C1-C2-C3-C4 36°; C2-C3-C5-C6 147°; C5-C6-C7-F8 123°	10.8

## NC(=O)c1ccc(C=O)s1

conformer	shape	energy above the lowest (kJ/mol)
1	H11-N1-C2-O3 -171°; N1-C2-C4-C5 -178°; C6-C7-C8-O9 180°	0.0
2	H11-N1-C2-O3 162°; N1-C2-C4-C5 -11°; C6-C7-C8-O9 180°	2.1
3	H11-N1-C2-O3 -8°; N1-C2-C4-C5 -169°; C6-C7-C8-O9 1°	5.8

## CC(=O)Nc1cnc(C(C)C)cn1

conformer	shape	energy above the lowest (kJ/mol)
1	C1-C2-N4-C5 -178°; C2-N4-C5-C6 -1°; N7-C8-C9-C10 61°	0.0
2	C1-C2-N4-C5 179°; C2-N4-C5-C6 0°; N7-C8-C9-C10 118°	4.7
3	C1-C2-N4-C5 -1°; C2-N4-C5-C6 -180°; N7-C8-C9-C10 61°	14.1
4	C1-C2-N4-C5 0°; C2-N4-C5-C6 170°; N7-C8-C9-C10 56°	14.4
5	C1-C2-N4-C5 0°; C2-N4-C5-C6 180°; N7-C8-C9-C10 117°	19.0

## C#Cc1cc(O)[nH]n1

conformer	shape	energy above the lowest (kJ/mol)
1	C4-C5-O6-H11 -1°	0.0
2	C4-C5-O6-H11 -179°	12.1